# Tautomeric equilibria, computed (isolated molecules, 298.15 K, from a machine-learned potential, ±3 kJ/mol)

| tautomer A | tautomer B | ΔH (A to B) (kJ/mol) | ΔG (A to B) (kJ/mol) | B at equilibrium (%) |
| --- | --- | --- | --- | --- |
| CC(=O)NC(NC(=O)c1ccccc1)N(C)C | C=C(O)NC(N=C(O)c1ccccc1)N(C)C | 147.6 | 152.3 | <1 |
| CC(=O)NC(NC(=O)c1ccccc1)N(C)C | CC(O)=NC(NC(=O)c1ccccc1)N(C)C | 38.5 | 42.6 | <1 |
| CC(=O)NC(NC(=O)c1ccccc1)N(C)C | C=C(O)NC(NC(=O)c1ccccc1)N(C)C | 94.1 | 98.4 | <1 |
| CC(=O)NC(NC(=O)c1ccccc1)N(C)C | CC(=O)NC(N=C(O)c1ccccc1)N(C)C | 28.1 | 29.4 | <1 |